## Reaction energies (calculated, isolated molecules, 298.15 K, ±3 kJ/mol)

reaction: ΔH (kJ/mol)
COC(=S)CCCl + methane, C = CCCCl + COC=S: 32
CC(=[N+]=[N-])C(C)(C)C + methane, C = ethane, CC + CC(=[N+]=[N-])C(C)C: 22
Cc1cccc(OCN)c1 + nitric acid, O[N+](=O)[O-] = Cc1cc(OCN)cc([N+](=O)[O-])c1 + water, O: -130
NC(=O)C1CC(C(=O)O)CCC1=O + hydrogen, [H][H] = NC(=O)C1CC(C(=O)O)CCC1O: -72
CCNC(=O)NCC1CC1 + methane, C = methylcyclopropane, CC1CC1 + CCNC(=O)NC: 21
COCC(CBr)OC(C)=O + chlorine, ClCl = COCC(OC(C)=O)C(Cl)Br + hydrogen chloride, Cl: -104